**Computed reaction enthalpies from bond strengths (gas phase, 298.15 K, bond dissociation enthalpies in kcal/mol, from a machine-learned potential, ±0.5 kcal/mol)**

CC(C)(C)c1cnn[nH]1 + Br (hydrogen bromide) → CBr (bromomethane) + CC(C)c1cnn[nH]1
Broken: C-C in CC(C)(C)c1cnn[nH]1 76.5, Br-H in Br (hydrogen bromide) 87.2
Formed: C-Br in CBr (bromomethane) 70.2, C-H in CC(C)c1cnn[nH]1 85.9
ΔH = 163.7 - 156.1 = 7.6 kcal/mol

C#CC1CN1[Si](C)(C)C + OO (hydrogen peroxide) → C#CO (hydroxyacetylene) + C[Si](C)(C)N1CC1O
Broken: C-C in C#CC1CN1[Si](C)(C)C 127.4, O-O in OO (hydrogen peroxide) 50.1
Formed: C-O in C#CO (hydroxyacetylene) 122.4, C-O in C[Si](C)(C)N1CC1O 102.2
ΔH = 177.5 - 224.6 = -47.1 kcal/mol

NCCC(=O)NCC(=O)O + [H][H] (hydrogen) → CNC(=O)CCN + O=CO (formic acid)
Broken: C-C in NCCC(=O)NCC(=O)O 86.1, H-H in [H][H] (hydrogen) 104.1
Formed: C-H in CNC(=O)CCN 92.9, C-H in O=CO (formic acid) 98.4
ΔH = 190.2 - 191.3 = -1.1 kcal/mol